## Isomers, calculated (gas phase, 298.15 K)

### C11H15ClO (±0.6 kcal/mol)

{"isomer": "Cc1ccc([C@H](CO)CCCl)cc1", "enthalpy_above_the_lowest_of_these_kcal_per_mol": 0.0}
{"isomer": "CO[C@H](CCCl)Cc1ccccc1", "enthalpy_above_the_lowest_of_these_kcal_per_mol": 10.5}
{"isomer": "CC(C)C[C@H](Cl)Oc1ccccc1", "enthalpy_above_the_lowest_of_these_kcal_per_mol": 3.8}
{"isomer": "CC(C)(C)COc1cccc(Cl)c1", "enthalpy_above_the_lowest_of_these_kcal_per_mol": 3.9}
{"isomer": "OC[C@H](CCl)CCc1ccccc1", "enthalpy_above_the_lowest_of_these_kcal_per_mol": 2.9}

### C7H10O2S (±0.5 kcal/mol)

{"isomer": "C=C(C)[C@H]1C(=O)OC[C@@H]1S", "enthalpy_above_the_lowest_of_these_kcal_per_mol": 0.0}
{"isomer": "C[S@](=O)[C@H]1C[C@H]1/C=C/C=O", "enthalpy_above_the_lowest_of_these_kcal_per_mol": 46.7}
{"isomer": "C=CCC1=CCCS1(=O)=O", "enthalpy_above_the_lowest_of_these_kcal_per_mol": 24.8}
{"isomer": "COC(=O)/C=C/[C@H]1C[C@H]1S", "enthalpy_above_the_lowest_of_these_kcal_per_mol": 21.2}
{"isomer": "CC#C[C@H]1C[C@@H]1S(C)(=O)=O", "enthalpy_above_the_lowest_of_these_kcal_per_mol": 53.9}
{"isomer": "O=S1(=O)CCC=C1C1CC1", "enthalpy_above_the_lowest_of_these_kcal_per_mol": 30.5}
{"isomer": "O=C(O)C[C@H]1C[C@@H]1/C=C\\S", "enthalpy_above_the_lowest_of_these_kcal_per_mol": 11.0}
{"isomer": "C#C[C@H]1CC[C@@H]1S(C)(=O)=O", "enthalpy_above_the_lowest_of_these_kcal_per_mol": 54.5}

### C12H15N (±0.2 kcal/mol)

{"isomer": "CC/N=C\\C=C/c1ccc(C)cc1", "enthalpy_above_the_lowest_of_these_kcal_per_mol": 6.7}
{"isomer": "CC/N=C/C=C\\c1ccc(C)cc1", "enthalpy_above_the_lowest_of_these_kcal_per_mol": 3.1}
{"isomer": "CC/N=C\\C=C\\c1ccc(C)cc1", "enthalpy_above_the_lowest_of_these_kcal_per_mol": 3.7}
{"isomer": "CC/N=C/C=C/c1ccc(C)cc1", "enthalpy_above_the_lowest_of_these_kcal_per_mol": 0.0}

### C6H7F3O (±0.2 kcal/mol)

{"isomer": "C=CC/C=C/OC(F)(F)F", "enthalpy_above_the_lowest_of_these_kcal_per_mol": 0.4}
{"isomer": "C=CC/C=C\\OC(F)(F)F", "enthalpy_above_the_lowest_of_these_kcal_per_mol": 0.0}

### C7H14OS (±0.19 kcal/mol)

{"isomer": "CS/C=C\\[C@H](O)C(C)C", "enthalpy_above_the_lowest_of_these_kcal_per_mol": 0.0}
{"isomer": "CS/C=C/[C@H](O)C(C)C", "enthalpy_above_the_lowest_of_these_kcal_per_mol": 0.6}

### C7H16NO4P (±0.2 kcal/mol)

{"isomer": "COP(=O)(OC)O[C@H]1CCC[C@@H]1N", "enthalpy_above_the_lowest_of_these_kcal_per_mol": 0.0}
{"isomer": "COP(=O)(OC)O[C@H]1CCC[C@H]1N", "enthalpy_above_the_lowest_of_these_kcal_per_mol": 1.0}

### C10H18O (±0.5 kcal/mol)

{"isomer": "C1CC[C@H]2CCCO[C@@H]2CC1", "enthalpy_above_the_lowest_of_these_kcal_per_mol": 13.0}
{"isomer": "CC[C@H]1CCC[C@@H](C2CC2)O1", "enthalpy_above_the_lowest_of_these_kcal_per_mol": 29.2}
{"isomer": "C[C@H]1CC[C@H](C(C)(C)C)C1=O", "enthalpy_above_the_lowest_of_these_kcal_per_mol": 1.7}
{"isomer": "CC(=O)CCCCC1CCC1", "enthalpy_above_the_lowest_of_these_kcal_per_mol": 26.8}
{"isomer": "CC(C)[C@H]1C[C@@H](C2CC2)CO1", "enthalpy_above_the_lowest_of_these_kcal_per_mol": 34.4}
{"isomer": "CC(C)(C)/C=C/[C@H]1C[C@H]1CO", "enthalpy_above_the_lowest_of_these_kcal_per_mol": 41.0}
{"isomer": "C[C@]12CCCC[C@@]1(O)CCC2", "enthalpy_above_the_lowest_of_these_kcal_per_mol": 0.0}
{"isomer": "C1CC[C@H]2CCOCC[C@@H]2C1", "enthalpy_above_the_lowest_of_these_kcal_per_mol": 13.9}

### C7H8N2O (±0.5 kcal/mol)

{"isomer": "CC(=O)c1ncc(C)cn1", "enthalpy_above_the_lowest_of_these_kcal_per_mol": 4.6}
{"isomer": "CC(=O)c1cnc(C)nc1", "enthalpy_above_the_lowest_of_these_kcal_per_mol": 0.0}